Reaction energies, calculated (gas phase, 298.15 K, ±0.03 eV)

reaction: type; heat of reaction (eV)
CC(=O)C(=CCCO)N(C)C -> C=CC=C(C(C)=O)N(C)C + water (O): reverse of the addition of water to the C=C bond; 0.308
O=CN(CCc1ccc(Cl)cc1)CC1CO1 + hydrogen chloride (Cl) -> O=CN(CCc1ccccc1)CC1CO1 + chlorine (ClCl): reverse of the chlorination of the aromatic ring; 1.256